Bond lengths and angles, computed (gas phase, atoms numbered as in the SMILES, hydrogens last):

**C1C[C@H]2C[C@H]3SCC[C@H]3[C@@H]2C1**

bond	length (Å)
C1-C2	1.560
C2-C3	1.520
C3-C4	1.518
C4-C5	1.553
C5-S6	1.820
S6-C7	1.811
C7-C8	1.522
C8-C9	1.527
C9-C10	1.521
C10-C11	1.519
C11-C1	1.557
C10-C3	1.518
C9-C5	1.575

angle	value (degrees)
C2-C1-C11	106.7
C1-C2-C3	103.0
C2-C3-C4	125.9
C2-C3-C10	102.6
C4-C3-C10	102.1
C3-C4-C5	102.2
C4-C5-S6	114.9
C4-C5-C9	106.8
S6-C5-C9	107.4
C5-S6-C7	92.6
S6-C7-C8	104.6
C7-C8-C9	107.0
C8-C9-C10	115.0
C8-C9-C5	109.2

**CC(=O)OC(CO)CO**

bond	length (Å)
C1-C2	1.498
C2=O3	1.208
C2-O4	1.339
O4-C5	1.453
C5-C6	1.526
C6-O7	1.406
C5-C8	1.513
C8-O9	1.410

angle	value (degrees)
C1-C2-O3	124.9
C1-C2-O4	111.5
O3-C2-O4	123.7
C2-O4-C5	117.3
O4-C5-C6	112.6
O4-C5-C8	104.0
C6-C5-C8	111.7
C5-C6-O7	114.1
C5-C8-O9	112.6

**CCc1ccc2cccc(OC)c2c1**

bond	length (Å)
C1-C2	1.528
C2-C3	1.504
C3:C4	1.416
C4:C5	1.370
C5:C6	1.416
C6:C7	1.418
C7:C8	1.367
C8:C9	1.415
C9:C10	1.374
C10-O11	1.359
O11-C12	1.414
C10:C13	1.427
C13:C14	1.415
C14:C3	1.374
C13:C6	1.415

angle	value (degrees)
C1-C2-C3	112.0
C2-C3-C4	119.7
C2-C3-C14	121.4
C4-C3-C14	118.9
C3-C4-C5	121.1
C4-C5-C6	120.9
C5-C6-C7	121.8
C5-C6-C13	118.3
C7-C6-C13	119.8
C6-C7-C8	120.0
C7-C8-C9	121.1
C8-C9-C10	119.8
C9-C10-O11	124.5
C9-C10-C13	120.6

**Cc1nc(O)cn1C(=O)CC(F)F**

bond	length (Å)
C1-C2	1.484
C2:N3	1.307
N3:C4	1.374
C4-O5	1.343
C4:C6	1.354
C6:N7	1.406
N7-C8	1.395
C8=O9	1.207
C8-C10	1.511
C10-C11	1.507
C11-F12	1.359
C11-F13	1.355
N7:C2	1.387

angle	value (degrees)
C1-C2-N3	124.3
C1-C2-N7	125.0
N3-C2-N7	110.7
C2-N3-C4	106.2
N3-C4-O5	120.8
N3-C4-C6	111.9
O5-C4-C6	127.4
C4-C6-N7	104.4
C6-N7-C8	126.8
C6-N7-C2	106.9
C8-N7-C2	126.4
N7-C8-O9	122.0
N7-C8-C10	115.3
O9-C8-C10	122.7

**Cl[C@H]1C[C@H]2CCN(/C=C/N3CCC[C@H]4CCCCN[C@H]43)[C@H]2N1**

bond	length (Å)
Cl1-C2	1.862
C2-C3	1.521
C3-C4	1.535
C4-C5	1.537
C5-C6	1.521
C6-N7	1.448
N7-C8	1.399
C8=C9	1.346
C9-N10	1.402
N10-C11	1.460
C11-C12	1.515
C12-C13	1.518
C13-C14	1.525
C14-C15	1.535
C15-C16	1.529
C16-C17	1.528
C17-C18	1.519
C18-N19	1.459
N19-C20	1.473
N7-C21	1.459
C21-N22	1.455
N22-C2	1.409
C21-C4	1.545
C20-N10	1.449
C20-C14	1.532

angle	value (degrees)
Cl1-C2-C3	110.0
Cl1-C2-N22	114.5
C3-C2-N22	103.5
C2-C3-C4	104.1
C3-C4-C5	115.6
C3-C4-C21	104.8
C5-C4-C21	104.8
C4-C5-C6	103.7
C5-C6-N7	102.6
C6-N7-C8	119.1
C6-N7-C21	108.8
C8-N7-C21	116.0
N7-C8-C9	125.2
C8-C9-N10	127.0

**Cl[C@H]1C[C@H]2CCN(/C=C\N3CCC[C@H]4CCCCN[C@H]43)[C@H]2N1**

bond	length (Å)
Cl1-C2	1.875
C2-C3	1.526
C3-C4	1.546
C4-C5	1.528
C5-C6	1.520
C6-N7	1.460
N7-C8	1.387
C8=C9	1.346
C9-N10	1.416
N10-C11	1.472
C11-C12	1.530
C12-C13	1.520
C13-C14	1.536
C14-C15	1.528
C15-C16	1.529
C16-C17	1.524
C17-C18	1.518
C18-N19	1.462
N19-C20	1.464
N7-C21	1.470
C21-N22	1.447
N22-C2	1.401
C21-C4	1.540
C20-N10	1.465
C20-C14	1.552

angle	value (degrees)
Cl1-C2-C3	110.0
Cl1-C2-N22	114.4
C3-C2-N22	104.3
C2-C3-C4	105.9
C3-C4-C5	115.1
C3-C4-C21	104.6
C5-C4-C21	104.8
C4-C5-C6	103.5
C5-C6-N7	102.6
C6-N7-C8	117.4
C6-N7-C21	111.1
C8-N7-C21	121.0
N7-C8-C9	128.0
C8-C9-N10	124.7